# Conformers of C[S@](=O)[C@@H](O)/C=C/C(=O)C1CCC1, calculated (isolated molecules, atoms numbered as in the SMILES, hydrogens last, ±0.1 kcal/mol)

{"conformer": "1", "shape": "C1-S2-C4-O5 75°; S2-C4-O5-H18 31°; S2-C4-C6-C7 -111°; C6-C7-C8-O9 3°; C7-C8-C10-C11 -171°; hydrogen bond O5-H···O3 1.92 Å", "relative_energy_kcal_per_mol": 0.00}
{"conformer": "2", "shape": "C1-S2-C4-O5 73°; S2-C4-O5-H18 34°; S2-C4-C6-C7 -115°; C6-C7-C8-O9 176°; C7-C8-C10-C11 76°; hydrogen bond O5-H···O3 1.96 Å", "relative_energy_kcal_per_mol": 0.41}
{"conformer": "3", "shape": "C1-S2-C4-O5 153°; S2-C4-O5-H18 -41°; S2-C4-C6-C7 103°; C6-C7-C8-O9 178°; C7-C8-C10-C11 -73°; hydrogen bond O5-H···O3 2.08 Å", "relative_energy_kcal_per_mol": 0.64}
{"conformer": "4", "shape": "C1-S2-C4-O5 158°; S2-C4-O5-H18 -44°; S2-C4-C6-C7 -109°; C6-C7-C8-O9 1°; C7-C8-C10-C11 -174°; hydrogen bond O5-H···O3 2.14 Å", "relative_energy_kcal_per_mol": 0.90}
{"conformer": "5", "shape": "C1-S2-C4-O5 158°; S2-C4-O5-H18 -44°; S2-C4-C6-C7 -109°; C6-C7-C8-O9 0°; C7-C8-C10-C11 -177°; hydrogen bond O5-H···O3 2.15 Å", "relative_energy_kcal_per_mol": 1.13}